Calculated reaction enthalpies from bond strengths (isolated molecules, 298.15 K, bond dissociation enthalpies in kJ/mol, ±1.9 kJ/mol)

C#CC(=O)CC=O + O -> C#CC(=O)C(O)C=O + [H][H]; broken C-H in C#CC(=O)CC=O 374, O-H in O 496; formed C-O in C#CC(=O)C(O)C=O 356, H-H in [H][H] 435; ΔH 870 - 791 = 79 kJ/mol